Enthalpies of isomers, calculated (gas phase, 298.15 K)

**C8H12F3NO5S2 (±0.3 kcal/mol)**

isomer,relative enthalpy (kcal/mol)
COC(=O)CS(=O)(=O)[C@]1(O)CC[C@@](N)(C(F)(F)F)S1,0.0
COC(=O)CS(=O)(=O)[C@]1(O)CC[C@](N)(C(F)(F)F)S1,0.2

**C9H10 (±0.19 kcal/mol)**

isomer,relative enthalpy (kcal/mol)
C#C[C@H]1CCC[C@@H]1C#C,0.0
C#C[C@H]1CCC[C@H]1C#C,0.1

**C10H15N (±0.2 kcal/mol)**

isomer,relative enthalpy (kcal/mol)
C#C[C@H]1CCN[C@@H]2CC[C@@H]2C1,0.0
C#C[C@H]1CCN[C@H]2CC[C@H]2C1,0.5
C#C[C@H]1CCN[C@@H]2CC[C@H]2C1,2.2
C#C[C@H]1CCN[C@H]2CC[C@@H]2C1,2.2

**C5H7F (±0.3 kcal/mol)**

isomer,relative enthalpy (kcal/mol)
C=C(F)C1CC1,0.0
C#CC[C@H](C)F,4.0

**C13H21NO5S2 (±0.3 kcal/mol)**

isomer,relative enthalpy (kcal/mol)
COC(=O)[C@H]1C[C@H](OC(=O)[C@H]2CCCC[C@H]2NO)SCS1,0.0
COC(=O)[C@H]1C[C@H](OC(=O)[C@@H]2CCCC[C@@H]2NO)SCS1,1.2
COC(=O)[C@H]1C[C@@H](OC(=O)[C@H]2CCCC[C@H]2NO)SCS1,2.4
COC(=O)[C@H]1C[C@H](OC(=O)[C@@H]2CCCC[C@H]2NO)SCS1,3.3

**C7H12BrOP (±0.2 kcal/mol)**

isomer,relative enthalpy (kcal/mol)
C=CO[C@H](/C=C\Br)P(C)C,0.0
C=CO[C@H](/C=C/Br)P(C)C,0.3

**C11H13BO3 (±0.2 kcal/mol)**

isomer,relative enthalpy (kcal/mol)
C=CO[C@H](/C=C/B(O)O)c1ccccc1,0.0
C=CO[C@H](/C=C\B(O)O)c1ccccc1,0.2

**C11H22N2S2 (±0.7 kcal/mol)**

isomer,relative enthalpy (kcal/mol)
C1CCN(CCCS[C@H]2CSCN2)CC1,0.0
CS[C@]1(C(C)(C)C)NCS[C@H]2NCC[C@H]21,1.2
CN([C@H]1NCCCS1)[C@H]1S[C@@H]1C(C)(C)C,8.0